**Bonds broken and formed (computed, isolated molecules, 298.15 K, bond dissociation enthalpies in kcal/mol, ±0.5 kcal/mol)**

NCC(N)(O)CF + N -> NC(N)(O)CF + CN; broken C-C in NCC(N)(O)CF 81.3, N-H in N 107.2; formed C-N in NC(N)(O)CF 89.0, C-H in CN 92.7; ΔH 188.5 - 181.7 = 6.8 kcal/mol

C=CC(C)(O)O + N -> CC(O)(O)C=CN + [H][H]; broken C-H in C=CC(C)(O)O 111.5, N-H in N 107.2; formed C-N in CC(O)(O)C=CN 103.2, H-H in [H][H] 104.1; ΔH 218.7 - 207.3 = 11.4 kcal/mol

CC(=O)C(C)(O)O + O -> CC(=O)O + CC(O)O; broken C-C in CC(=O)C(C)(O)O 81.1, O-H in O 118.6; formed C-O in CC(=O)O 109.3, C-H in CC(O)O 95.9; ΔH 199.7 - 205.2 = -5.5 kcal/mol